Proton affinities of NCC1CCC(B(O)O)CC1 (calculated, isolated molecules, 298.15 K, ±0.5 kcal/mol)

ion formed: atom | proton affinity (kcal/mol)
[NH3+]CC1CCC(B(O)O)CC1: N | 225.4
NCC1CCC(B(O)[OH2+])CC1: O | 186.9